Vibrations of C[Si](C)(C)[C@@H]1C[C@H](C[C@@H](N)S(C)(=O)=O)S[C@@H]1F, C10H22FNO2S2Si (calculated, gas phase, harmonic)

Frequencies (harmonic, cm-1): 20, 32, 38, 47, 63, 84, 106, 146, 150, 159, 163, 168, 176, 181, 193, 200, 203, 214, 236, 244, 302, 316, 328, 335, 353, 373, 389, 456, 486, 497, 523, 568, 624, 631, 662, 681, 703, 706, 723, 758, 773, 776, 780, 815, 856, 860, 870, 879, 911, 920, 936, 965, 977, 982, 1012, 1026, 1088, 1094, 1152, 1159, 1176, 1196, 1207, 1243, 1257, 1286, 1289, 1290, 1297, 1302, 1323, 1337, 1351, 1352, 1356, 1382, 1395, 1420, 1456, 1458, 1459, 1461, 1463, 1470, 1473, 1480, 1486, 1497, 1671, 3010, 3025, 3026, 3030, 3047, 3055, 3056, 3061, 3063, 3095, 3107, 3107, 3109, 3110, 3111, 3114, 3114, 3126, 3168, 3178, 3491, 3577
Zero-point energy: 201.1 kcal/mol
Entropy at 298.15 K (vibrations below 60 cm^-1 counted as 60): 642.8 J/(mol K)
Rotational constants (GHz): 0.707, 0.175, 0.166